Electron affinities of radicals, computed (isolated molecules, 298.15 K, ±0.019 eV)

| radical | anion | electron affinity (eV) |
| --- | --- | --- |
| O=C([S])CC1CCC1 | O=C([S-])CC1CCC1 | 2.893 |
| O=C(S)[CH]C1CCC1 | O=C(S)[CH-]C1CCC1 | 2.120 |
| [NH]c1n[nH]cc1Cl | [NH-]c1n[nH]cc1Cl | 1.647 |
| NC1=N[N]C=C1Cl | Nc1n[n-]cc1Cl | 2.550 |
| [NH]C1CNCCO1 | [NH-]C1CNCCO1 | 1.481 |
| NC1C[N]CCO1 | NC1C[N-]CCO1 | 1.042 |